Bond dissociation enthalpy by substituent (calculated, isolated molecules, 298.15 K, from a machine-learned potential, ±0.03 eV):

{"substituent": "vinyl", "molecule": "C=CC1CCN(CN)CC1", "product": "C=C[C]1CCN(CN)CC1 + [H]", "bond_dissociation_enthalpy_ev": 3.649}
{"substituent": "ethynyl", "molecule": "C#CC1CCN(CN)CC1", "product": "C#C[C]1CCN(CN)CC1 + [H]", "bond_dissociation_enthalpy_ev": 3.790}
{"substituent": "carboxy", "molecule": "NCN1CCC(C(=O)O)CC1", "product": "NCN1CC[C](C(=O)O)CC1 + [H]", "bond_dissociation_enthalpy_ev": 3.943}
{"substituent": "methylthio", "molecule": "CSC1CCN(CN)CC1", "product": "CS[C]1CCN(CN)CC1 + [H]", "bond_dissociation_enthalpy_ev": 4.018}
{"substituent": "hydroxy", "molecule": "NCN1CCC(O)CC1", "product": "NCN1CC[C](O)CC1 + [H]", "bond_dissociation_enthalpy_ev": 4.089}
{"substituent": "methoxy", "molecule": "COC1CCN(CN)CC1", "product": "CO[C]1CCN(CN)CC1 + [H]", "bond_dissociation_enthalpy_ev": 4.126}
{"substituent": "methylsulfonyl", "molecule": "CS(=O)(=O)C1CCN(CN)CC1", "product": "CS(=O)(=O)[C]1CCN(CN)CC1 + [H]", "bond_dissociation_enthalpy_ev": 4.223}
{"substituent": "tert-butyl", "molecule": "CC(C)(C)C1CCN(CN)CC1", "product": "CC(C)(C)[C]1CCN(CN)CC1 + [H]", "bond_dissociation_enthalpy_ev": 4.229}

{"substituent": "fluoro", "molecule": "NC(C=O)C(=O)OCF", "product": "NC([C]=O)C=O + [O]CF", "bond_dissociation_enthalpy_ev": 4.094}
{"substituent": "bromo", "molecule": "NC(C=O)C(=O)OCBr", "product": "NC([C]=O)C=O + [O]CBr", "bond_dissociation_enthalpy_ev": 4.139}
{"substituent": "acetyl", "molecule": "CC(=O)COC(=O)C(N)C=O", "product": "CC(=O)C[O] + NC([C]=O)C=O", "bond_dissociation_enthalpy_ev": 4.312}
{"substituent": "trifluoromethyl", "molecule": "NC(C=O)C(=O)OCC(F)(F)F", "product": "NC([C]=O)C=O + [O]CC(F)(F)F", "bond_dissociation_enthalpy_ev": 4.313}
{"substituent": "methylsulfonyl", "molecule": "CS(=O)(=O)COC(=O)C(N)C=O", "product": "CS(=O)(=O)C[O] + NC([C]=O)C=O", "bond_dissociation_enthalpy_ev": 4.322}
{"substituent": "isopropyl", "molecule": "CC(C)COC(=O)C(N)C=O", "product": "CC(C)C[O] + NC([C]=O)C=O", "bond_dissociation_enthalpy_ev": 4.365}
{"substituent": "benzyl", "molecule": "NC(C=O)C(=O)OCCc1ccccc1", "product": "NC([C]=O)C=O + [O]CCc1ccccc1", "bond_dissociation_enthalpy_ev": 4.394}
{"substituent": "methoxycarbonyl", "molecule": "COC(=O)COC(=O)C(N)C=O", "product": "COC(=O)C[O] + NC([C]=O)C=O", "bond_dissociation_enthalpy_ev": 4.459}

{"substituent": "4-aminophenyl", "molecule": "CC(=O)OC(=O)Cc1ccc(N)cc1", "product": "CC(=O)OC(=O)[CH]c1ccc(N)cc1 + [H]", "bond_dissociation_enthalpy_ev": 3.582}
{"substituent": "phenyl", "molecule": "CC(=O)OC(=O)Cc1ccccc1", "product": "CC(=O)OC(=O)[CH]c1ccccc1 + [H]", "bond_dissociation_enthalpy_ev": 3.692}
{"substituent": "ethynyl", "molecule": "C#CCC(=O)OC(C)=O", "product": "C#C[CH]C(=O)OC(C)=O + [H]", "bond_dissociation_enthalpy_ev": 3.725}
{"substituent": "4-pyridyl", "molecule": "CC(=O)OC(=O)Cc1ccncc1", "product": "CC(=O)OC(=O)[CH]c1ccncc1 + [H]", "bond_dissociation_enthalpy_ev": 3.760}
{"substituent": "cyclopropyl", "molecule": "CC(=O)OC(=O)CC1CC1", "product": "CC(=O)OC(=O)[CH]C1CC1 + [H]", "bond_dissociation_enthalpy_ev": 3.865}
{"substituent": "bromo", "molecule": "CC(=O)OC(=O)CBr", "product": "CC(=O)OC(=O)[CH]Br + [H]", "bond_dissociation_enthalpy_ev": 4.033}
{"substituent": "trimethylsilyl", "molecule": "CC(=O)OC(=O)C[Si](C)(C)C", "product": "CC(=O)OC(=O)[CH][Si](C)(C)C + [H]", "bond_dissociation_enthalpy_ev": 4.153}
{"substituent": "methylsulfonyl", "molecule": "CC(=O)OC(=O)CS(C)(=O)=O", "product": "CC(=O)OC(=O)[CH]S(C)(=O)=O + [H]", "bond_dissociation_enthalpy_ev": 4.356}